# Deprotonation enthalpies of CC(=O)OC1CCC(CCl)CC1, calculated (isolated molecules, 298.15 K, from a machine-learned potential, ±0.02 eV)

ion formed	atom	deprotonation enthalpy (eV)
[CH2-]C(=O)OC1CCC(CCl)CC1	C	15.944